Bond lengths and angles (computed, gas phase, atoms numbered as in the SMILES, hydrogens last)

CC(=O)N[C@@H]1C(=O)OC[C@@H]1C1CC1

bond	length (Å)
C1-C2	1.506
C2=O3	1.220
C2-N4	1.357
N4-C5	1.432
C5-C6	1.517
C6=O7	1.198
C6-O8	1.343
O8-C9	1.448
C9-C10	1.529
C10-C11	1.504
C11-C12	1.503
C12-C13	1.504
C10-C5	1.532
C13-C11	1.500
C1-H14	1.089
C1-H15	1.086
C1-H16	1.088
N4-H17	1.007
C5-H18	1.096
C9-H19	1.086
C9-H20	1.090
C10-H21	1.089
C11-H22	1.084
C12-H23	1.081
C12-H24	1.079
C13-H25	1.080
C13-H26	1.079

angle	value (degrees)
C1-C2-O3	122.7
C1-C2-N4	115.8
O3-C2-N4	121.5
C2-N4-C5	120.5
N4-C5-C6	109.4
N4-C5-C10	118.4
C6-C5-C10	101.9
C5-C6-O7	126.9
C5-C6-O8	109.2
O7-C6-O8	123.9
C6-O8-C9	109.5
O8-C9-C10	105.5
C9-C10-C11	112.0
C9-C10-C5	99.0

CC(=O)N[C@@H]1C(=O)OC[C@H]1C1CC1

bond	length (Å)
C1-C2	1.507
C2=O3	1.217
C2-N4	1.367
N4-C5	1.434
C5-C6	1.518
C6=O7	1.197
C6-O8	1.346
O8-C9	1.445
C9-C10	1.525
C10-C11	1.497
C11-C12	1.497
C12-C13	1.504
C10-C5	1.527
C13-C11	1.506
C1-H14	1.088
C1-H15	1.087
C1-H16	1.086
N4-H17	1.008
C5-H18	1.096
C9-H19	1.091
C9-H20	1.085
C10-H21	1.095
C11-H22	1.082
C12-H23	1.078
C12-H24	1.080
C13-H25	1.081
C13-H26	1.079

angle	value (degrees)
C1-C2-O3	122.6
C1-C2-N4	115.5
O3-C2-N4	121.9
C2-N4-C5	119.8
N4-C5-C6	110.4
N4-C5-C10	118.2
C6-C5-C10	101.6
C5-C6-O7	127.1
C5-C6-O8	109.2
O7-C6-O8	123.7
C6-O8-C9	109.5
O8-C9-C10	105.4
C9-C10-C11	114.3
C9-C10-C5	99.4

O=CN1[C@@H](O)N[C@@H]2CCCC[C@@H]21

bond	length (Å)
O1=C2	1.222
C2-N3	1.344
N3-C4	1.457
C4-O5	1.407
C4-N6	1.437
N6-C7	1.470
C7-C8	1.520
C8-C9	1.523
C9-C10	1.524
C10-C11	1.523
C11-C12	1.527
C12-N3	1.461
C12-C7	1.532
C2-H13	1.099
C4-H14	1.090
O5-H15	0.966
N6-H16	1.011
C7-H17	1.096
C8-H18	1.094
C8-H19	1.092
C9-H20	1.090
C9-H21	1.092
C10-H22	1.090
C10-H23	1.095
C11-H24	1.091
C11-H25	1.092
C12-H26	1.091

angle	value (degrees)
O1-C2-N3	123.7
C2-N3-C4	120.0
C2-N3-C12	126.7
C4-N3-C12	111.6
N3-C4-O5	111.6
N3-C4-N6	102.0
O5-C4-N6	111.0
C4-N6-C7	106.0
N6-C7-C8	113.2
N6-C7-C12	100.1
C8-C7-C12	115.0
C7-C8-C9	113.4
C8-C9-C10	110.2
C9-C10-C11	109.6

Fc1ccc(C2=CCC[C@@H]2C2CCC2)cc1

bond	length (Å)
F1-C2	1.344
C2:C3	1.383
C3:C4	1.389
C4:C5	1.399
C5-C6	1.471
C6=C7	1.341
C7-C8	1.503
C8-C9	1.539
C9-C10	1.540
C10-C11	1.521
C11-C12	1.546
C12-C13	1.544
C13-C14	1.544
C5:C15	1.398
C15:C16	1.390
C16:C2	1.382
C10-C6	1.518
C14-C11	1.547
C3-H17	1.080
C4-H18	1.081
C7-H19	1.082
C8-H20	1.094
C8-H21	1.090
C9-H22	1.090
C9-H23	1.090
C10-H24	1.094
C11-H25	1.094
C12-H26	1.092
C12-H27	1.088
C13-H28	1.089
C13-H29	1.087
C14-H30	1.091
C14-H31	1.088
C15-H32	1.081
C16-H33	1.080

angle	value (degrees)
F1-C2-C3	118.9
F1-C2-C16	119.0
C3-C2-C16	122.1
C2-C3-C4	118.5
C3-C4-C5	121.4
C4-C5-C6	120.8
C4-C5-C15	118.2
C6-C5-C15	121.0
C5-C6-C7	125.8
C5-C6-C10	123.4
C7-C6-C10	110.7
C6-C7-C8	112.3
C7-C8-C9	102.5
C8-C9-C10	105.3

O=C(Cl)CCl

bond	length (Å)
O1=C2	1.179
C2-Cl3	1.783
C2-C4	1.508
C4-Cl5	1.760
C4-H6	1.087
C4-H7	1.087

angle	value (degrees)
O1-C2-Cl3	121.9
O1-C2-C4	128.7
Cl3-C2-C4	109.3
C2-C4-Cl5	112.2

CC(=O)NCBO

bond	length (Å)
C1-C2	1.507
C2=O3	1.229
C2-N4	1.346
N4-C5	1.466
C5-B6	1.592
B6-O7	1.333
C1-H8	1.087
C1-H9	1.087
C1-H10	1.088
N4-H11	1.004
C5-H12	1.090
C5-H13	1.099
B6-H14	1.196
O7-H15	0.980

angle	value (degrees)
C1-C2-O3	120.2
C1-C2-N4	115.8
O3-C2-N4	124.0
C2-N4-C5	127.3
N4-C5-B6	121.8
C5-B6-O7	125.8